Enthalpies of isomers, calculated (isolated molecules, 298.15 K)

**C10H12N4O (±0.7 kcal/mol)**

| isomer | relative enthalpy (kcal/mol) |
| --- | --- |
| CN(C)NC(=O)Nc1ccc(C#N)cc1 | 0.0 |
| CC(C)c1nccnc1Oc1cc[nH]n1 | 10.2 |
| O=C[C@H]1CN[C@@H]2Cc3ncnnc3[C@@H]2C1 | 21.1 |
| N#C[C@H]1CNc2oc3c(c21)[C@H](NN)CC3 | 51.2 |
| C[C@H]1CCN(/C=C/c2cn(C#N)cn2)O1 | 59.1 |
| C[C@H](C#N)Oc1[nH]nnc1/C=C/C1CC1 | 60.8 |

**C10H14N2O2 (±0.6 kcal/mol)**

| isomer | relative enthalpy (kcal/mol) |
| --- | --- |
| CC(=O)N[C@H](O)Cc1ccccc1N | 0.0 |
| O=C(NCCO)NCc1ccccc1 | 11.3 |
| COCNC(=O)Cc1ccc(N)cc1 | 19.4 |
| CN(C)COC(=O)c1cccc(N)c1 | 20.7 |
| O=C(Nc1ccno1)C1CCCCC1 | 39.8 |
| CN(C)c1cccc(CC[N+](=O)[O-])c1 | 89.8 |

**C5H7ClO (±0.3 kcal/mol)**

| isomer | relative enthalpy (kcal/mol) |
| --- | --- |
| OC1=CCC[C@H]1Cl | 0.0 |
| CC(=O)/C=C/CCl | 4.3 |
| CCC(=O)/C=C/Cl | 4.9 |
| C=C(C)C(=O)CCl | 6.1 |
| C=C[C@H](C=O)CCl | 13.3 |
| C=CC[C@H](Cl)C=O | 13.3 |
| O=C[C@H]1C[C@@H]1CCl | 14.9 |
| C=COCC(=C)Cl | 28.3 |
| O[C@H]1C[C@@H]1/C=C\Cl | 29.2 |
| C=CC[C@H]1O[C@H]1Cl | 33.1 |
| CC#CCOCCl | 40.1 |
| OCC[C@H]1C=C1Cl | 56.6 |

**C13H11NO3 (±0.3 kcal/mol)**

| isomer | relative enthalpy (kcal/mol) |
| --- | --- |
| O=[N+]([O-])c1ccc([C@H]2C[C@@H]2c2ccco2)cc1 | 0.0 |
| O=[N+]([O-])c1ccc([C@H]2C[C@H]2c2ccco2)cc1 | 1.0 |

**C10H20O (±0.5 kcal/mol)**

| isomer | relative enthalpy (kcal/mol) |
| --- | --- |
| CC(C)(C)[C@@H]1CC[C@@H](O)CC1 | 0.0 |
| CC(=O)[C@H](C)CCC(C)(C)C | 1.0 |
| CC(C)[C@@H]1CC[C@@H](CO)CC1 | 3.5 |
| CC(=O)CC(C)(C)C(C)(C)C | 4.7 |
| CC(C)C[C@H](CC=O)C(C)C | 10.4 |
| CC[C@H]1CC[C@H](OC)C[C@@H]1C | 10.9 |
| CC(C)C1(CCO)CCCC1 | 11.0 |
| CO[C@H]1CCC[C@@H](C(C)C)C1 | 11.5 |

**C12H22N2O4 (±0.3 kcal/mol)**

| isomer | relative enthalpy (kcal/mol) |
| --- | --- |
| CN(C)[C@H]1CCOCC[C@H]1NC(=O)C1OCCO1 | 0.0 |
| CN(C)[C@H]1CCOCC[C@@H]1NC(=O)C1OCCO1 | 0.0 |

**C8H7N5 (±0.2 kcal/mol)**

| isomer | relative enthalpy (kcal/mol) |
| --- | --- |
| C(=N\c1ccccc1)/n1cnnn1 | 0.0 |
| C(=N/c1ccccc1)/n1cnnn1 | 3.3 |

**C15H12N4O2 (±0.9 kcal/mol)**

| isomer | relative enthalpy (kcal/mol) |
| --- | --- |
| CC(=O)Nc1ccc(C#N)c(C(=O)Nc2cccnc2)c1 | 0.0 |
| COc1ccnnc1C(=O)Nc1cnc2ccccc2c1 | 36.2 |
| C=CONc1cc(C(=O)c2ccccc2)cc2n[nH]nc12 | 87.9 |